Geometry, computed (gas phase, Å, at the energy minimum):

44
C14H28OSi
H -0.646 4.952 0.012
H 1.456 0.082 -2.924
C 1.315 -0.988 -3.073
H 1.149 -4.352 -0.944
H 2.404 -0.410 0.011
H 0.752 2.950 0.490
H -1.879 4.366 1.128
C -0.808 4.360 0.913
C -0.641 -1.757 1.577
H -1.549 2.145 2.273
H -0.639 -3.543 0.304
H -1.091 -2.106 2.507
C -0.031 0.674 1.913
H 0.475 -1.123 -3.757
H 2.208 -1.374 -3.569
Si 1.043 -1.910 -1.465
C -1.152 -0.235 -0.288
H -1.324 -1.874 -1.696
O 0.278 2.821 2.976
H -2.107 2.229 -0.281
H -0.950 3.031 -1.315
H -2.224 -0.151 -0.497
C -0.322 2.929 0.705
C 2.427 -1.460 -0.284
H -0.675 0.865 -2.042
C -0.500 0.960 -0.969
C -1.012 -0.297 1.264
H -1.995 -0.093 1.696
H 2.132 -3.946 -2.346
H 3.385 -1.641 -0.775
C -1.088 -2.551 0.356
H 2.405 -2.064 0.623
H -2.173 -2.688 0.386
H 0.952 0.620 1.439
C 1.184 -3.739 -1.845
H 0.252 2.307 3.785
C -0.715 -1.627 -0.816
H 0.115 0.331 2.944
H 0.586 0.937 -0.836
H -0.292 4.836 1.742
C -0.486 2.127 1.989
H 0.442 -1.835 1.692
H 0.381 -4.070 -2.505
C -1.036 2.312 -0.496

Structure: C[C@@H]1CC[C@@H]2[C@@H](CC[C@@H]2[Si](C)(C)C)C[C@H]1O

44
C14H28OSi
H -3.912 -3.414 -1.275
H -0.953 -0.795 -2.889
H -2.447 -4.085 -0.558
H 4.028 3.478 -0.261
C 1.965 0.849 -1.157
H 1.204 1.478 -1.628
H 2.670 3.501 -1.395
H -3.587 -3.186 0.442
H -0.618 1.274 1.704
H 1.049 -1.063 -1.402
H 2.646 0.540 -1.954
C 1.989 2.219 1.027
H -0.163 -2.249 0.283
C 0.142 0.498 1.597
H -2.258 -1.871 -3.383
Si -2.207 -1.639 -0.917
C -0.015 -0.101 0.171
H 3.572 1.078 0.234
H 2.685 2.843 1.601
H 1.384 1.542 2.961
C 1.484 1.123 1.957
C -0.854 -1.398 0.359
C -1.475 -1.720 -2.638
H 1.977 -0.939 0.071
C -3.407 -0.205 -0.841
H -0.567 0.626 -0.434
H -0.497 -0.291 3.540
C 2.773 1.701 -0.182
C -0.226 -0.645 2.544
O 0.864 3.012 0.650
H -0.764 -2.542 -2.733
H 1.188 3.786 0.187
C 3.424 2.862 -0.928
H -2.271 -0.756 1.893
H -1.579 -2.345 2.207
C -3.123 -3.228 -0.545
H 4.068 2.499 -1.728
C -1.358 -1.354 1.812
H 2.254 0.349 2.022
C 1.285 -0.388 -0.576
H -2.916 0.742 -1.070
H 0.623 -1.327 2.650
H -3.865 -0.114 0.145
H -4.211 -0.344 -1.566

Structure: C[C@@H]1CC[C@@H]2[C@@H](CC[C@H]2[Si](C)(C)C)C[C@@H]1O

44
C14H28OSi
C -0.225 -0.109 1.674
C 1.563 -0.219 -1.810
H -2.319 -2.289 0.369
H 1.952 0.828 0.049
H 0.356 -4.086 1.925
H -2.611 -3.334 1.755
C -0.081 0.099 0.140
H 0.828 -0.950 -2.167
H -2.252 0.641 1.977
O 0.097 2.889 -3.445
C 0.606 -3.075 1.598
C 1.482 1.028 -2.691
C -0.912 2.136 1.209
H 2.640 0.024 -4.220
H -3.133 -1.653 1.799
C -2.338 -2.319 1.459
H 1.854 1.479 -4.799
H -1.754 1.270 -0.546
Si -0.681 -1.853 2.195
C 1.373 -0.031 -0.306
H -0.642 -0.676 -0.395
C -0.792 -1.925 4.060
H 2.272 1.722 -2.385
H 1.595 -2.834 1.989
H 0.746 0.132 2.128
C -1.220 0.968 2.136
H -1.565 -1.252 4.433
H 2.543 -0.669 -1.984
H -1.034 -2.932 4.403
C 0.160 1.781 -2.546
H 0.196 2.559 -4.339
C -0.048 2.377 -1.160
H 0.914 2.712 -0.763
H 0.153 -1.634 4.522
H 0.034 2.597 1.507
C -0.750 1.472 -0.159
H 0.671 -3.086 0.509
H -1.676 2.914 1.205
C 1.730 0.619 -4.141
H 1.795 -0.904 0.197
H 0.905 0.009 -4.516
H -0.655 3.274 -1.292
H -0.665 1.088 -2.769
H -1.113 1.212 3.193

Structure: C[C@@H]1CC[C@@H]2[C@@H](CC[C@H]2[Si](C)(C)C)C[C@H]1O

35
C10H21N3O
H -1.292 2.869 -4.260
H 0.739 -1.714 -0.633
C -0.991 -1.509 3.491
C 1.956 -0.147 -1.529
H 0.713 -0.310 -3.300
H 2.553 0.622 -1.040
C -1.457 -0.234 1.396
H 2.093 -0.570 3.257
N -0.572 2.617 -3.597
H -1.409 0.737 -3.358
H -1.882 -1.056 3.926
H -1.921 1.324 -0.009
O 1.414 -0.409 0.786
N 0.045 1.115 -1.880
H -1.288 -2.460 3.042
C -0.391 -0.592 2.430
H -1.811 -1.152 0.911
H -2.314 0.160 1.946
H -0.354 1.518 0.757
H -1.866 1.862 -2.067
C -0.372 0.139 -0.870
H -0.357 3.439 -3.048
C -1.038 0.782 0.333
H 2.618 -0.939 -1.873
N 1.840 -1.454 2.832
C 0.922 -0.641 -0.518
H -0.059 0.340 2.904
H 2.679 -1.829 2.411
H 0.588 -2.195 1.373
H -1.082 -0.579 -1.320
H 1.649 1.192 -3.242
C 0.853 -1.227 1.817
C 1.118 0.469 -2.631
C -1.043 1.558 -2.720
H -0.280 -1.724 4.283

Structure: C[C@@H]1CC[C@@H]2[C@@H](CCN2CN)O[C@H]1N